# Geometry and vibrations, calculated (gas phase, Å, at the energy minimum)

## CO[C@@H]1CCCC[C@@H]1S(C)(=O)=O, C8H16O3S

Vibrational wavenumbers, cm⁻¹: 36, 71, 111, 136, 161, 191, 193, 236, 251, 274, 310, 313, 346, 374, 422, 468, 490, 523, 580, 660, 716, 800, 826, 849, 893, 913, 929, 965, 978, 984, 1030, 1055, 1082, 1094, 1123, 1140, 1161, 1178, 1187, 1223, 1232, 1259, 1289, 1308, 1332, 1346, 1357, 1363, 1371, 1379, 1390, 1398, 1418, 1454, 1472, 1478, 1489, 1491, 1498, 1506, 1509, 1518, 3011, 3025, 3030, 3036, 3043, 3045, 3052, 3068, 3074, 3085, 3085, 3094, 3107, 3138, 3170, 3195
Zero-point energy: 636.4 kJ/mol
Entropy at 298.15 K (vibrations below 60 cm^-1 counted as 60): 463.1 J/(mol K)
Rotational constants (GHz): 1.199, 0.698, 0.541

28
CO[C@@H]1CCCC[C@@H]1S(C)(=O)=O C8H16O3S
C 0.7671 0.3491 -1.4272
H -1.5938 -2.0800 1.8899
H -2.5314 0.2762 -0.8456
H -2.5269 -1.2401 0.0327
C -1.1958 -1.2037 -1.6771
H 3.0404 0.6274 0.3114
H 0.0325 -2.3063 2.5538
S 1.1402 1.9265 0.8236
H 1.4094 1.0738 -1.9270
H 1.3947 -0.4573 -1.0439
C 0.0434 1.0208 -0.2647
H -0.8903 -0.8388 2.9542
H 3.0969 1.4141 1.9097
H 0.2496 -0.7364 -3.2154
O 0.4210 2.2013 2.0368
H 2.0884 -0.0535 1.6748
H -0.8452 0.5810 -2.8315
C -0.8722 0.0620 0.4836
H -0.5702 1.8420 -0.6500
C 2.4808 0.8470 1.2153
C -0.6699 -1.5703 2.1729
C -1.8848 -0.5324 -0.4931
H -1.3815 0.6116 1.2802
O -0.0550 -0.9453 1.0645
H -1.9443 -1.5898 -2.3697
C -0.2616 -0.2341 -2.3939
H -0.6191 -2.0577 -1.3162
O 1.6776 3.0130 0.0520

## CO[C@@H]1CCCC[C@@H]1SC, C8H16OS

Vibrational wavenumbers, cm⁻¹: 43, 86, 113, 150, 168, 180, 218, 242, 282, 306, 335, 376, 417, 480, 570, 645, 721, 763, 821, 842, 884, 910, 926, 964, 979, 987, 1026, 1051, 1076, 1094, 1129, 1144, 1174, 1186, 1218, 1230, 1252, 1287, 1302, 1329, 1348, 1356, 1369, 1373, 1387, 1393, 1410, 1472, 1478, 1487, 1490, 1496, 1502, 1505, 1508, 1517, 3001, 3005, 3018, 3028, 3036, 3041, 3047, 3054, 3060, 3076, 3079, 3090, 3098, 3132, 3138, 3165
Zero-point energy: 610.5 kJ/mol
Entropy at 298.15 K (vibrations below 60 cm^-1 counted as 60): 435.7 J/(mol K)
Rotational constants (GHz): 1.456, 0.971, 0.715

26
CO[C@@H]1CCCC[C@@H]1SC C8H16OS
C 1.8439 1.2027 -0.6477
H -1.4769 -2.9990 -0.5030
H 0.8454 -0.6658 3.1205
C -0.9234 0.2252 -0.3821
H 1.7351 1.3684 1.5140
O -0.7250 -1.1615 -0.1474
H 1.3819 -0.6223 -1.6827
H -1.9974 0.4392 -0.3445
S -0.9901 0.7196 2.3666
H -0.3709 -1.6085 2.2183
H -0.5897 1.6975 -1.8981
H -2.6988 -1.7098 -0.4292
H 1.5527 0.7669 -2.7452
H -0.7058 -1.0512 3.8733
C 1.1618 0.4427 -1.7801
C -0.2340 0.9956 0.7399
C -1.6942 -1.9696 -0.7751
H -1.6617 -1.8801 -1.8641
H -0.8384 0.0837 -2.5344
C 1.2767 0.7917 0.7098
H -0.4411 2.0556 0.5633
H 1.6940 2.2772 -0.7905
C -0.2160 -0.8071 2.9331
H 2.9203 1.0270 -0.6674
C -0.3491 0.6430 -1.7355
H 1.5007 -0.2611 0.8883

## CO[C@@H]1CCCC[C@@H]1[N+](=O)[O-], C7H13NO3

Vibrational wavenumbers, cm⁻¹: 44, 59, 108, 146, 166, 224, 246, 297, 323, 349, 397, 475, 505, 528, 611, 697, 774, 820, 832, 872, 905, 934, 944, 974, 1034, 1057, 1090, 1096, 1136, 1156, 1175, 1188, 1227, 1243, 1273, 1292, 1324, 1340, 1364, 1373, 1383, 1390, 1395, 1409, 1423, 1479, 1488, 1492, 1498, 1506, 1509, 1516, 1610, 3008, 3020, 3030, 3043, 3047, 3069, 3073, 3080, 3086, 3090, 3097, 3127, 3147
Zero-point energy: 542.0 kJ/mol
Entropy at 298.15 K (vibrations below 60 cm^-1 counted as 60): 426.7 J/(mol K)
Rotational constants (GHz): 1.458, 1.027, 0.732

24
CO[C@@H]1CCCC[C@@H]1[N+](=O)[O-] C7H13NO3
H 2.1094 1.6811 1.5804
H -0.3604 1.6164 1.4196
C 1.6365 0.6530 -0.2482
H 2.6587 0.6401 -0.6211
H 1.1330 1.5078 -0.6974
C 0.9193 -0.6132 -0.6664
H -3.0019 1.0358 -1.4609
H -3.0646 0.1066 0.0475
H -0.9642 -1.6113 -0.4849
N 0.9023 -0.7861 -2.1660
C 0.1737 0.7431 1.7981
H 2.1662 -0.0664 1.7156
H 0.1641 0.8029 2.8866
C -2.5867 0.1831 -0.9324
O 1.4417 0.0577 -2.8579
C 1.6057 0.7642 1.2754
O 0.3456 -1.7899 -2.5874
H -1.5863 -0.5188 1.6806
H -0.0753 -1.4021 1.7796
C -0.5498 -0.5190 1.3419
O -1.1961 0.4043 -0.8215
H -2.7889 -0.7282 -1.5006
H 1.4394 -1.5008 -0.3036
C -0.5213 -0.6603 -0.1771

## CO[C@@H]1CCCC[C@H]1[N+](=O)[O-], C7H13NO3

Vibrational wavenumbers, cm⁻¹: 40, 61, 99, 148, 155, 199, 251, 284, 312, 372, 403, 432, 469, 536, 559, 714, 754, 814, 864, 871, 916, 930, 977, 988, 1054, 1065, 1084, 1123, 1148, 1164, 1172, 1190, 1228, 1252, 1270, 1285, 1324, 1327, 1357, 1372, 1379, 1388, 1391, 1413, 1429, 1484, 1494, 1495, 1501, 1505, 1512, 1516, 1614, 3008, 3023, 3028, 3034, 3040, 3047, 3070, 3088, 3091, 3096, 3100, 3118, 3147
Zero-point energy: 541.7 kJ/mol
Entropy at 298.15 K (vibrations below 60 cm^-1 counted as 60): 430.2 J/(mol K)
Rotational constants (GHz): 1.317, 1.067, 0.674

24
CO[C@@H]1CCCC[C@H]1[N+](=O)[O-] C7H13NO3
C 1.7032 0.8258 -0.0864
H 1.5058 2.7180 -1.0857
N 1.6876 -1.3938 0.9615
H 1.1794 1.3318 -2.1102
H -0.6129 2.3591 0.1337
C -1.1224 0.4841 -0.7948
C -0.4643 1.8601 -0.8278
C -2.0883 -1.8994 1.0704
C 1.0297 1.7380 -1.1063
H -0.9407 2.4832 -1.5848
H -2.9072 -1.2211 0.8173
C 1.0200 -0.5347 -0.0739
H 1.1711 -1.0677 -1.0104
H -0.5648 -0.0006 1.2367
H 1.6245 1.2598 0.9127
H -1.7914 -1.7320 2.1085
H -1.0417 0.0040 -1.7732
C -0.4570 -0.4233 0.2320
O 2.5153 -2.1984 0.5671
H 2.7617 0.6987 -0.3122
H -2.1847 0.5671 -0.5636
O 1.3939 -1.2030 2.1321
O -0.9852 -1.7331 0.2036
H -2.4316 -2.9226 0.9538

## CS(=O)(=O)[C@@H]1CCCC[C@H]1C(N)=O, C8H15NO3S

Vibrational wavenumbers, cm⁻¹: 46, 68, 85, 135, 141, 185, 210, 237, 245, 273, 321, 330, 343, 388, 438, 457, 488, 491, 507, 550, 591, 642, 748, 759, 780, 810, 863, 873, 906, 950, 971, 974, 988, 1035, 1066, 1077, 1106, 1114, 1142, 1147, 1174, 1233, 1240, 1255, 1297, 1314, 1316, 1351, 1360, 1364, 1369, 1379, 1387, 1394, 1438, 1458, 1464, 1492, 1493, 1500, 1510, 1636, 1756, 3023, 3028, 3036, 3043, 3050, 3064, 3066, 3084, 3087, 3096, 3120, 3169, 3183, 3578, 3709
Zero-point energy: 622.0 kJ/mol
Entropy at 298.15 K (vibrations below 60 cm^-1 counted as 60): 474.2 J/(mol K)
Rotational constants (GHz): 0.887, 0.712, 0.475

28
CS(=O)(=O)[C@@H]1CCCC[C@H]1C(N)=O C8H15NO3S
H 1.5303 -3.2969 -0.2000
H -2.0997 -1.4992 1.2352
H -0.5356 -3.4449 1.2099
H -1.3112 -0.3577 -0.8164
C -0.8267 -0.1571 0.1410
H 1.1717 0.3300 0.8024
H -0.5916 -1.1107 2.0443
C 1.0606 2.8499 -0.2719
C -1.0301 -1.3559 1.0750
C 1.3021 -1.2214 -0.7042
C -0.3961 -2.6194 0.5114
C -1.4527 1.0673 0.7862
H 0.1649 2.9618 0.3313
H 0.8465 -1.4336 -1.6754
S 0.9572 1.4025 -1.2800
C 0.6691 0.0448 -0.1265
H 1.1647 3.6753 -0.9728
H 2.3612 -1.0478 -0.8809
O -1.1182 1.4451 1.8966
C 1.0850 -2.4020 0.2350
H 1.9441 2.7713 0.3548
H -0.9005 -2.8992 -0.4178
O -0.2061 1.5218 -2.1221
H 1.6049 -2.2128 1.1785
N -2.4232 1.6785 0.0604
H -2.7888 2.5403 0.4270
O 2.2453 1.2176 -1.8843
H -2.4272 1.5525 -0.9367

## CS(=O)(=O)[C@@H]1CCCC[C@H]1C1CC1, C10H18O2S

Vibrational wavenumbers, cm⁻¹: 67, 69, 106, 133, 140, 191, 233, 241, 250, 278, 289, 332, 366, 381, 444, 455, 461, 508, 512, 553, 745, 766, 786, 815, 831, 859, 865, 897, 917, 936, 965, 968, 985, 991, 1019, 1055, 1067, 1078, 1085, 1107, 1117, 1130, 1146, 1168, 1198, 1200, 1227, 1232, 1240, 1274, 1300, 1317, 1324, 1347, 1360, 1366, 1373, 1381, 1389, 1397, 1436, 1461, 1469, 1477, 1490, 1493, 1499, 1509, 1521, 3010, 3020, 3022, 3028, 3035, 3045, 3062, 3079, 3082, 3086, 3098, 3135, 3146, 3155, 3162, 3184, 3224, 3248
Zero-point energy: 714.3 kJ/mol
Entropy at 298.15 K (vibrations below 60 cm^-1 counted as 60): 469.9 J/(mol K)
Rotational constants (GHz): 0.846, 0.730, 0.443

31
CS(=O)(=O)[C@@H]1CCCC[C@H]1C1CC1 C10H18O2S
C -1.4904 2.4459 -1.5511
H -2.3515 -0.7478 -0.1593
S 1.5621 0.8092 1.1706
C -0.2982 2.8754 -0.7432
H 1.5292 -1.6343 -0.3764
H 3.0483 -0.9272 1.8415
C -0.3463 -2.6438 -0.0392
H 3.2401 0.6130 2.7208
H -0.4507 -0.3044 1.5365
C -1.6084 -0.6986 -0.9625
H 1.2447 -2.1068 1.2955
H 0.0768 -3.6263 -0.2516
C -1.0781 -2.0942 -1.2532
H 0.2324 0.3294 -1.3640
H -1.3033 2.0022 -2.5193
O 2.3902 1.0444 0.0189
C 0.2298 -0.2939 0.6795
C 0.7669 -1.7009 0.4045
C 2.5282 -0.1132 2.3345
H 1.8888 -0.4675 3.1392
H 0.6829 2.7153 -1.1646
H -1.6964 1.7608 0.5386
H -0.3862 3.7500 -0.1184
H -2.1171 -0.2883 -1.8352
H -1.8934 -2.7594 -1.5398
C -1.0707 1.6573 -0.3399
H -0.3890 -2.0491 -2.1013
H -1.0567 -2.7743 0.7825
H -2.3926 3.0352 -1.4907
C -0.5008 0.2762 -0.5511
O 1.0092 1.9158 1.8980